# Electron affinities of radicals, calculated (gas phase, 298.15 K, ±0.5 kcal/mol)

radical: anion; electron affinity (kcal/mol)
[O]C(=O)C1CCOCC1: O=C([O-])C1CCOCC1; 82.2
O=C(O)[C]1CCOCC1: O=C(O)[C-]1CCOCC1; 39.4